Reaction thermochemistry, calculated (isolated molecules, 298.15 K, ±0.5 to 1 kcal/mol)

| reaction | ΔH (kcal/mol) | ΔG (kcal/mol) |
| --- | --- | --- |
| O=CCC(=O)C1CC1 + water, O ⇌ O=C(CC(O)O)C1CC1 | -10.5 | 1.9 |
| O=CCC(=O)C1CC1 + hydrogen, [H][H] ⇌ O=CCC(O)C1CC1 | -14.8 | -5.1 |
| O=CCC(=O)C1CC1 + hydroxylamine, NO ⇌ O=CCC(=NO)C1CC1 + water, O | -9.8 | -7.6 |
| O=CCC(=O)C1CC1 + hydrogen cyanide, C#N ⇌ N#CC(O)CC(=O)C1CC1 | -16.6 | -4.7 |
| O=CCC(=O)C1CC1 + methanol, CO ⇌ COC(O)CC(=O)C1CC1 | -15.1 | -1.3 |
| O=CCC(=O)C1CC1 + chlorine, ClCl ⇌ O=CC(Cl)C(=O)C1CC1 + hydrogen chloride, Cl | -25.5 | -24.7 |
| O=CCC(=O)C1CC1 + water, O ⇌ O=CCC(O)(O)C1CC1 | -6.1 | 6.4 |
| O=CCC(=O)C1CC1 + methane, C ⇌ methylcyclopropane, CC1CC1 + O=CCC=O | 13.4 | 11.3 |
| O=CCC(=O)CCl + chlorine, ClCl ⇌ O=CC(Cl)C(=O)CCl + hydrogen chloride, Cl | -23.4 | -23.0 |
| O=CCC(=O)CCl + hydrogen, [H][H] ⇌ O=CCC(O)CCl | -20.0 | -10.5 |
| O=CCC(=O)CCl + methylamine, CN ⇌ CN=C(CCl)CC=O + water, O | -2.2 | -1.2 |
| O=CCC(=O)CCl + methane, C ⇌ propanal, CCC=O + O=CCCl | 7.8 | 5.5 |
| O=CCC(=O)CCl + hydrogen cyanide, C#N ⇌ N#CC(O)CC(=O)CCl | -14.9 | -3.3 |
| O=CCC(=O)CCl + methanol, CO ⇌ COC(O)(CCl)CC=O | -13.4 | 0.6 |
| O=CCC(=O)CCl + hydroxylamine, NO ⇌ O=C(CCl)CC=NO + water, O | -13.5 | -11.6 |
| O=CCC(=O)CCl + chlorine, ClCl ⇌ O=CCC(=O)C(Cl)Cl + hydrogen chloride, Cl | -24.3 | -23.8 |
| O=CCC(=O)c1ccc([N+](=O)[O-])cc1 + hydrogen cyanide, C#N ⇌ N#CC(O)CC(=O)c1ccc([N+](=O)[O-])cc1 | -15.5 | -3.5 |
| O=CCC(=O)c1ccc([N+](=O)[O-])cc1 + water, O ⇌ O=CCC(O)(O)c1ccc([N+](=O)[O-])cc1 | -7.7 | 4.4 |
| O=CCC(=O)c1ccc([N+](=O)[O-])cc1 + methylamine, CN ⇌ CN=CCC(=O)c1ccc([N+](=O)[O-])cc1 + water, O | -6.9 | -5.3 |
| O=CCC(=O)c1ccc([N+](=O)[O-])cc1 + hydrogen peroxide, OO ⇌ O=C(O)CC(=O)c1ccc([N+](=O)[O-])cc1 + water, O | -88.0 | -86.3 |
| O=CCC(=O)c1ccc([N+](=O)[O-])cc1 + chlorine, ClCl ⇌ O=CC(Cl)C(=O)c1ccc([N+](=O)[O-])cc1 + hydrogen chloride, Cl | -24.2 | -23.6 |
| O=CCC(=O)c1ccc([N+](=O)[O-])cc1 + water, O ⇌ O=C(CC(O)O)c1ccc([N+](=O)[O-])cc1 | -10.3 | 1.9 |
| O=CCC(=O)c1ccc([N+](=O)[O-])cc1 + chlorine, ClCl ⇌ O=CCC(=O)c1ccc([N+](=O)[O-])cc1Cl + hydrogen chloride, Cl | -24.3 | -23.5 |
| O=CCC(=O)c1ccc([N+](=O)[O-])cc1 + nitric acid, O[N+](=O)[O-] ⇌ O=CCC(=O)c1ccc([N+](=O)[O-])c([N+](=O)[O-])c1 + water, O | -18.0 | -16.3 |
| O=CCC(=O)c1ccccc1 + water, O ⇌ O=C(CC(O)O)c1ccccc1 | -9.8 | 2.4 |
| O=CCC(=O)c1ccccc1 + methane, C ⇌ formaldehyde, C=O + CCC(=O)c1ccccc1 | 8.3 | 7.3 |
| O=CCC(=O)c1ccccc1 + hydrogen, [H][H] ⇌ O=CCC(O)c1ccccc1 | -15.6 | -6.3 |
| O=CCC(=O)c1ccccc1 + methanol, CO ⇌ COC(O)(CC=O)c1ccccc1 | -10.4 | 3.0 |
| O=CCC(=O)c1ccccc1 + hydroxylamine, NO ⇌ O=C(CC=NO)c1ccccc1 + water, O | -14.5 | -12.8 |
| O=CCC(=O)c1ccccc1 + hydroxylamine, NO ⇌ O=CCC(=NO)c1ccccc1 + water, O | -11.3 | -9.6 |
| O=CCC(=O)c1ccccc1 + methane, C ⇌ acetophenone, CC(=O)c1ccccc1 + acetaldehyde, CC=O | 0.2 | -2.0 |
| O=CCC(=O)c1ccccc1 + hydrogen cyanide, C#N ⇌ N#CC(O)CC(=O)c1ccccc1 | -16.2 | -4.4 |
| O=CCC(=O)c1ccco1 + methanol, CO ⇌ COC(O)(CC=O)c1ccco1 | -9.5 | 3.7 |
| O=CCC(=O)c1ccco1 + nitric acid, O[N+](=O)[O-] ⇌ O=CCC(=O)c1occc1[N+](=O)[O-] + water, O | -21.5 | -19.3 |
| O=CCC(=O)c1ccco1 + hydroxylamine, NO ⇌ O=CCC(=NO)c1ccco1 + water, O | -11.7 | -9.7 |
| O=CCC(=O)c1ccco1 + water, O ⇌ O=CCC(O)(O)c1ccco1 | -4.8 | 7.2 |
| O=CCC(=O)c1ccco1 + methane, C ⇌ 2-methylfuran, Cc1ccco1 + O=CCC=O | 9.9 | 7.1 |
| O=CCC(=O)c1ccco1 + hydrogen, [H][H] ⇌ O=C(CCO)c1ccco1 | -21.3 | -12.0 |
| O=CCC(=O)c1ccco1 + chlorine, ClCl ⇌ O=CC(Cl)C(=O)c1ccco1 + hydrogen chloride, Cl | -24.5 | -23.9 |
| O=CCC(=O)c1ccco1 + nitric acid, O[N+](=O)[O-] ⇌ O=CCC(=O)c1ccc([N+](=O)[O-])o1 + water, O | -24.0 | -22.4 |
| C#CC(=CC=C)C(=O)C(=C)C + bromine, BrBr ⇌ C#CC(=CC=C)C(=O)C(C)(Br)CBr | -23.5 | -11.1 |
| C#CC(=CC=C)C(=O)C(=C)C + hydroxylamine, NO ⇌ C#CC(=CC=C)C(=NO)C(=C)C + water, O | -10.2 | -8.8 |
| C#CC(=CC=C)C(=O)C(=C)C + methylamine, CN ⇌ C#CC(=CC=C)C(=NC)C(=C)C + water, O | -2.5 | -1.5 |
| C#CC(=CC=C)C(=O)C(=C)C + 1,3-butadiene, C=CC=C ⇌ C#CC(=CC1CC=CCC1)C(=O)C(=C)C | -35.7 | -21.1 |
| C#CC(=CC=C)C(=O)C(=C)C + hydrogen bromide, Br ⇌ C#CC(=CC=C)C(=O)C(C)(C)Br | -15.6 | -4.0 |
| C#CC(=CC=C)C(=O)C(=C)C + hydrogen chloride, Cl ⇌ C#CC(C(=O)C(=C)C)C(Cl)C=C | -4.5 | 6.2 |
| C#CC(=CC=C)C(=O)C(=C)C + water, O ⇌ C#CC(=CC=C)C(O)(O)C(=C)C | -2.7 | 9.1 |
| C#CC(=CC=C)C(=O)C(=C)C + hydrogen bromide, Br ⇌ C#CC(Br)(CC=C)C(=O)C(=C)C | -4.0 | 7.1 |
| C#CC(=CC=C)C(=O)CCO + methanol, CO ⇌ C#CC(=CC=C)C(O)(CCO)OC | -7.9 | 5.5 |
| C#CC(=CC=C)C(=O)CCO + water, O ⇌ C#CC(O)(CC=C)C(=O)CCO | 0.5 | 12.0 |
| C#CC(=CC=C)C(=O)CCO + water, O ⇌ C#CC(=CC=C)C(O)(O)CCO | -1.7 | 10.2 |
| C#CC(=CC=C)C(=O)CCO + methylamine, CN ⇌ C#CC(=CC=C)C(CCO)=NC + water, O | 0.8 | 2.3 |
| C#CC(=CC=C)C(=O)CCO + hydrogen cyanide, C#N ⇌ C#CC(=CC=C)C(O)(C#N)CCO | -8.4 | 3.1 |
| C#CC(=CC=C)C(=O)CCO + methane, C ⇌ C#CC(=CC=C)C(=O)CC + methanol, CO | 7.4 | 4.8 |
| C#CC(=CC=C)C(=O)CCO + hydrogen, [H][H] ⇌ C#CC(=CCC)C(=O)CCO | -24.2 | -16.0 |
| C#CC(=CC=C)C(=O)CCO + hydrogen, [H][H] ⇌ C#CC(CC=C)C(=O)CCO | -18.6 | -10.0 |
| C#CC(=CC=C)C(=O)c1ccc(OC)cc1 + 1,3-butadiene, C=CC=C ⇌ C#CC1(C(=O)c2ccc(OC)cc2)CC=CCC1C=C | -29.3 | -13.6 |
| C#CC(=CC=C)C(=O)c1ccc(OC)cc1 + bromine, BrBr ⇌ C#CC(=CC(Br)CBr)C(=O)c1ccc(OC)cc1 | -24.2 | -12.5 |
| C#CC(=CC=C)C(=O)c1ccc(OC)cc1 + water, O ⇌ C#CC(O)(CC=C)C(=O)c1ccc(OC)cc1 | -2.0 | 9.4 |
| C#CC(=CC=C)C(=O)c1ccc(OC)cc1 + chlorine, ClCl ⇌ C#CC(=CC=C)C(=O)c1ccc(OCCl)cc1 + hydrogen chloride, Cl | -29.6 | -28.7 |
| C#CC(=CC=C)C(=O)c1ccc(OC)cc1 + bromine, BrBr ⇌ C#CC(Br)(C(=O)c1ccc(OC)cc1)C(Br)C=C | -14.3 | -2.5 |
| C#CC(=CC=C)C(=O)c1ccc(OC)cc1 + water, O ⇌ C#CC(C(=O)c1ccc(OC)cc1)C(O)C=C | -2.6 | 8.9 |
| C#CC(=CC=C)C(=O)c1ccc(OC)cc1 + hydrogen bromide, Br ⇌ C#CC(Br)(CC=C)C(=O)c1ccc(OC)cc1 | -4.5 | 6.5 |
| C#CC(=CC=C)C(=O)c1ccc(OC)cc1 + hydrogen cyanide, C#N ⇌ C#CC(=CC=C)C(O)(C#N)c1ccc(OC)cc1 | -6.2 | 5.1 |
| C#CC(=O)C(C=O)=CC=C + methane, C ⇌ C#CC(=O)C(C=O)=CC + ethylene, C=C | 10.4 | 9.4 |
| C#CC(=O)C(C=O)=CC=C + hydroxylamine, NO ⇌ C#CC(=NO)C(C=O)=CC=C + water, O | -12.0 | -10.0 |
| C#CC(=O)C(C=O)=CC=C + hydrogen, [H][H] ⇌ C#CC(O)C(C=O)=CC=C | -15.1 | -6.1 |
| C#CC(=O)C(C=O)=CC=C + ethylene, C=C ⇌ C#CC(=O)C1(C=O)C=CCCC1 | -36.0 | -21.6 |
| C#CC(=O)C(C=O)=CC=C + water, O ⇌ C#CC(O)(O)C(C=O)=CC=C | -2.3 | 10.2 |
| C#CC(=O)C(C=O)=CC=C + 1,3-butadiene, C=CC=C ⇌ C#CC(=O)C(C=O)=CC1CC=CCC1 | -36.0 | -21.1 |
| C#CC(=O)C(C=O)=CC=C + water, O ⇌ C#CC(=O)C(C=O)C(O)C=C | -2.0 | 9.6 |
| C#CC(=O)C(C=O)=CC=C + hydrogen cyanide, C#N ⇌ C#CC(=O)C(=CC=C)C(O)C#N | -11.0 | 0.3 |
| C#CC(C=O)=CC=C + bromine, BrBr ⇌ C#CC(C=O)=CC(Br)CBr | -23.3 | -12.1 |
| C#CC(C=O)=CC=C + bromine, BrBr ⇌ C#CC(Br)(C=O)C(Br)C=C | -13.0 | -1.8 |
| C#CC(C=O)=CC=C + ethylene, C=C ⇌ C#CC1(C=O)C=CCCC1 | -33.3 | -19.3 |
| C#CC(C=O)=CC=C + methylamine, CN ⇌ C#CC(C=NC)=CC=C + water, O | -4.9 | -3.9 |
| C#CC(C=O)=CC=C + hydrogen peroxide, OO ⇌ C#CC(=CC=C)C(=O)O + water, O | -86.2 | -84.8 |
| C#CC(C=O)=CC=C + hydroxylamine, NO ⇌ C#CC(C=NO)=CC=C + water, O | -13.1 | -11.6 |
| C#CC(C=O)=CC=C + hydrogen chloride, Cl ⇌ C#CC(Cl)(C=O)CC=C | -0.7 | 9.6 |
| C#CC(C=O)=CC=C + methanol, CO ⇌ C#CC(=CC=C)C(O)OC | -8.9 | 3.6 |
| C#CCC(=CC=C)C(=O)c1ccc(F)cc1 + hydrogen cyanide, C#N ⇌ C#CCC(=CC=C)C(O)(C#N)c1ccc(F)cc1 | -6.2 | 5.2 |
| C#CCC(=CC=C)C(=O)c1ccc(F)cc1 + 1,3-butadiene, C=CC=C ⇌ C#CCC(=CC1CC=CCC1)C(=O)c1ccc(F)cc1 | -35.9 | -21.0 |
| C#CCC(=CC=C)C(=O)c1ccc(F)cc1 + water, O ⇌ C#CCC(=CCCO)C(=O)c1ccc(F)cc1 | -5.1 | 6.0 |
| C#CCC(=CC=C)C(=O)c1ccc(F)cc1 + hydrogen bromide, Br ⇌ C#CCC(=CC(C)Br)C(=O)c1ccc(F)cc1 | -15.1 | -4.1 |
| C#CCC(=CC=C)C(=O)c1ccc(F)cc1 + water, O ⇌ C#CCC(=CC=C)C(O)(O)c1ccc(F)cc1 | -2.1 | 9.7 |
| C#CCC(=CC=C)C(=O)c1ccc(F)cc1 + hydrogen, [H][H] ⇌ C#CCC(=CC=C)C(O)c1ccc(F)cc1 | -12.0 | -3.3 |
| C#CCC(=CC=C)C(=O)c1ccc(F)cc1 + methanol, CO ⇌ C#CCC(=CC=C)C(O)(OC)c1ccc(F)cc1 | -4.3 | 9.2 |
| C#CCC(=CC=C)C(=O)c1ccc(F)cc1 + bromine, BrBr ⇌ C#CCC(Br)(C(=O)c1ccc(F)cc1)C(Br)C=C | -16.8 | -4.6 |
| C#CCC(=O)C(=CC=C)CCl + bromine, BrBr ⇌ C#CCC(=O)C(=CC(Br)CBr)CCl | -23.1 | -11.3 |
| C#CCC(=O)C(=CC=C)CCl + water, O ⇌ C#CCC(=O)C(CCl)C(O)C=C | -5.1 | 6.3 |
| C#CCC(=O)C(=CC=C)CCl + hydrogen chloride, Cl ⇌ C#CCC(=O)C(CCl)C(Cl)C=C | -8.5 | 2.4 |
| C#CCC(=O)C(=CC=C)CCl + hydrogen, [H][H] ⇌ C#CCC(O)C(=CC=C)CCl | -15.2 | -6.4 |
| C#CCC(=O)C(=CC=C)CCl + methane, C ⇌ C#CCC=O + C=CC=C(C)CCl | 9.4 | 6.1 |
| C#CCC(=O)C(=CC=C)CCl + water, O ⇌ C#CCC(O)(O)C(=CC=C)CCl | -3.6 | 8.3 |
| C#CCC(=O)C(=CC=C)CCl + ethylene, C=C ⇌ C#CCC(=O)C1(CCl)C=CCCC1 | -37.7 | -23.2 |
| C#CCC(=O)C(=CC=C)CCl + hydrogen cyanide, C#N ⇌ C#CCC(O)(C#N)C(=CC=C)CCl | -8.8 | 2.8 |